Computed effects of one substituent (gas phase, 298.15 K, ±2 kJ/mol)

**Bond dissociation enthalpy**

substituent: molecule; product; bond dissociation enthalpy (kJ/mol)
- 4-cyanophenyl: C[Si](C)(C)C1=CCCC1c1ccc(C#N)cc1; C[Si](C)(C)C1=[C]CCC1c1ccc(C#N)cc1 + [H]; 469
- dimethylphosphino: CP(C)C1CCC=C1[Si](C)(C)C; CP(C)C1CC[C]=C1[Si](C)(C)C + [H]; 469
- phenoxy: C[Si](C)(C)C1=CCCC1Oc1ccccc1; C[Si](C)(C)C1=[C]CCC1Oc1ccccc1 + [H]; 471
- H: C[Si](C)(C)C1=CCCC1; C[Si](C)(C)C1=[C]CCC1 + [H]; 470
- vinyl: C=CC1CCC=C1[Si](C)(C)C; C=CC1CC[C]=C1[Si](C)(C)C + [H]; 468
- acetyl: CC(=O)C1CCC=C1[Si](C)(C)C; CC(=O)C1CC[C]=C1[Si](C)(C)C + [H]; 469

- isopropyl: COC(=O)CC(=O)CC(C)C; COC(=O)CC(=O)[CH]C(C)C + [H]; 385
- amino: COC(=O)CC(=O)CN; COC(=O)CC(=O)[CH]N + [H]; 317
- hydroxy: COC(=O)CC(=O)CO; COC(=O)CC(=O)[CH]O + [H]; 337
- phosphonooxy: COC(=O)CC(=O)COP(=O)(O)O; COC(=O)CC(=O)[CH]OP(=O)(O)O + [H]; 374
- methylsulfonyloxy: COC(=O)CC(=O)COS(C)(=O)=O; COC(=O)CC(=O)[CH]OS(C)(=O)=O + [H]; 383
- aminomethyl: COC(=O)CC(=O)CCN; COC(=O)CC(=O)[CH]CN + [H]; 393
- ethyl: CCCC(=O)CC(=O)OC; CC[CH]C(=O)CC(=O)OC + [H]; 384
- bromo: COC(=O)CC(=O)CBr; COC(=O)CC(=O)[CH]Br + [H]; 386

**Deprotonation enthalpy**

substituent: molecule; product; deprotonation enthalpy (kJ/mol)
- chloro: COCCC(=O)Cl; COC[CH-]C(=O)Cl; 1440
- amino: COCCC(N)=O; COC[CH-]C(N)=O; 1543
- fluoro: COCCC(=O)F; COC[CH-]C(=O)F; 1482
- acetoxy: COCCC(=O)OC(C)=O; COC[CH-]C(=O)OC(C)=O; 1463
- trifluoromethyl: COCCC(=O)C(F)(F)F; COC[CH-]C(=O)C(F)(F)F; 1440
- 4-cyanophenyl: COCCC(=O)c1ccc(C#N)cc1; COC[CH-]C(=O)c1ccc(C#N)cc1; 1440
- H: COCCC=O; COC[CH-]C=O; 1496
- hydroxy: COCCC(=O)O; COC[CH-]C(=O)O; 1512